Enthalpies of isomers (computed, isolated molecules, 298.15 K)

**C13H23N3O2S (±3 kJ/mol)**

isomer,relative enthalpy (kJ/mol)
COC1(SCN2CC[C@@H]3N[C@H](NC(C)=O)C[C@@H]32)CC1,117.8
C[C@@H]1CCCC[C@H](NS(=O)(=O)c2cn[nH]c2)C[C@H]1C,73.8
CCS[C@@H](OC(=O)c1c(CN)cnn1C)C(C)(C)C,0.0

**C12H12FNO3 (±1.1 kJ/mol)**

isomer,relative enthalpy (kJ/mol)
CC(=O)NCOC(=O)/C=C\c1ccc(F)cc1,21.2
CC(=O)NCOC(=O)/C=C/c1ccc(F)cc1,0.0

**C16H23N3 (±3 kJ/mol)**

isomer,relative enthalpy (kJ/mol)
c1ccc(/N=N/[C@@H]2CNC[C@@H]3CCCCC[C@H]32)cc1,108.5
c1ncc2c(n1)[C@@H]1NCCCC[C@@H]1C[C@@H]2CC1CC1,69.8
c1ccc(N[C@@H]2CC[C@@H]3CCN[C@H]4NC[C@@]34C2)cc1,66.4
C(=N\c1ccccn1)/[C@@]12CCCCCC[C@H]1NCC2,57.4
CC(C)c1ccnc([C@@H](C)N2CCC(C#N)CC2)c1,0.0

**C12H14S (±2 kJ/mol)**

isomer,relative enthalpy (kJ/mol)
Sc1cccc(/C=C/CC2CC2)c1,182.1
SC/C=C/c1cccc(C2CC2)c1,175.6
c1cc2c(c3c1CCCC3)CCS2,0.0

**C9H16O (±0.8 kJ/mol)**

isomer,relative enthalpy (kJ/mol)
CC[C@@H]1C[C@@H](C)CCC1=O,5.5
CC[C@@H]1C[C@H](C)CCC1=O,0.0

**C5H11NO3S (±1.9 kJ/mol)**

isomer,relative enthalpy (kJ/mol)
COCN(C=O)C[S@@](C)=O,162.9
C=CCNS(=O)(=O)CCO,150.6
CS(=O)(=O)C/C=N/CCO,138.2
CN(C)COC(=O)[C@@H](O)S,82.2
CSCOC(=O)NCCO,29.5
CO[C@@](O)(CS)NC(C)=O,0.0